# Vibrations of O=C(Nc1cnccc1/C=N\O)n1cccn1, C10H9N5O2, calculated (gas phase, harmonic)

Harmonic vibrations (cm^-1): 36, 45, 69, 83, 100, 141, 170, 185, 205, 271, 283, 341, 375, 437, 453, 484, 536, 539, 607, 609, 648, 659, 710, 727, 750, 766, 782, 823, 845, 883, 890, 894, 905, 915, 930, 944, 950, 980, 988, 1057, 1082, 1092, 1179, 1186, 1229, 1236, 1255, 1277, 1299, 1331, 1350, 1372, 1383, 1432, 1453, 1463, 1517, 1560, 1567, 1615, 1640, 1699, 1798, 3176, 3181, 3198, 3219, 3253, 3276, 3295, 3493, 3833
Zero-point energy: 508.2 kJ/mol
Entropy at 298.15 K (vibrations below 60 cm^-1 counted as 60): 497.7 J/(mol K)
Rotational constants (GHz): 0.901, 0.321, 0.247